**Computed enthalpies of homolysis (gas phase, 298.15 K, some bonds left out, machine-learned potential, ±2 kJ/mol)**

C=CC(Oc1ccccc1)S(C)=O:

bond	radicals formed	enthalpy of homolysis (kJ/mol)
C-H	C=CC(Oc1cc[c]cc1)S(C)=O + hydrogen atom ([H])	474.5
C-H	C=CC(Oc1c[c]ccc1)S(C)=O + hydrogen atom ([H])	471.5
C-H	C=CC(Oc1[c]cccc1)S(C)=O + hydrogen atom ([H])	470.9
C-H	[CH]=CC(Oc1ccccc1)S(C)=O + hydrogen atom ([H])	468.6
C-H	C=[C]C(Oc1ccccc1)S(C)=O + hydrogen atom ([H])	459.8
C-H	[CH2]S(=O)C(C=C)Oc1ccccc1 + hydrogen atom ([H])	425.9
C-C	vinyl radical ([CH]=C) + CS(=O)[CH]Oc1ccccc1	413.4
C-H	C=C[C](Oc1ccccc1)S(C)=O + hydrogen atom ([H])	349.8
C-S	C=CC(Oc1ccccc1)[S]=O + methyl radical ([CH3])	234.1
C-O	C=C[CH]S(C)=O + phenoxy radical ([O]c1ccccc1)	215.2
C-S	C=C[CH]Oc1ccccc1 + C[S]=O	149.4

O=[N+]([O-])C1CCN(CO)CC1:

bond	radicals formed	enthalpy of homolysis (kJ/mol)
O-H	[O]CN1CCC([N+](=O)[O-])CC1 + hydrogen atom ([H])	439.1
C-H	O=[N+]([O-])C1[CH]CN(CO)CC1 + hydrogen atom ([H])	428.2
C-H	O=[N+]([O-])C1CCN([CH]O)CC1 + hydrogen atom ([H])	393.3
C-H	O=[N+]([O-])C1C[CH]N(CO)CC1 + hydrogen atom ([H])	389.3
C-O	[CH2]N1CCC([N+](=O)[O-])CC1 + hydroxyl radical ([OH])	379.4
C-N	O=[N+]([O-])C1CC[N]CC1 + [CH2]O	348.4
C-N	O=[N+][O-] + OCN1CC[CH]CC1	261.4

C#CC(O)CC(F)F:

bond	radicals formed	enthalpy of homolysis (kJ/mol)
C-H	[C]#CC(O)CC(F)F + hydrogen atom ([H])	558.7
C-F	C#CC(O)C[CH]F + fluorine atom ([F])	507.8
C-C	[C]#C + O[CH]CC(F)F	495.3
O-H	C#CC([O])CC(F)F + hydrogen atom ([H])	453.6
C-H	C#CC(O)[CH]C(F)F + hydrogen atom ([H])	434.0
C-H	C#CC(O)C[C](F)F + hydrogen atom ([H])	429.3
C-C	C#CC([CH2])O + F[CH]F	407.4
C-H	C#C[C](O)CC(F)F + hydrogen atom ([H])	350.2
C-O	C#C[CH]CC(F)F + hydroxyl radical ([OH])	347.0
C-C	C#C[CH]O + [CH2]C(F)F	323.8

CC(N=[N+]=[N-])N(C)C:

bond	radicals formed	enthalpy of homolysis (kJ/mol)
C-H	[CH2]C(N=[N+]=[N-])N(C)C + hydrogen atom ([H])	427.6
C-H	[CH2]N(C)C(C)N=[N+]=[N-] + hydrogen atom ([H])	388.9
C-H	C[C](N=[N+]=[N-])N(C)C + hydrogen atom ([H])	376.8
C-C	methyl radical ([CH3]) + CN(C)[CH]N=[N+]=[N-]	336.5
C-N	C[N]C(C)N=[N+]=[N-] + methyl radical ([CH3])	335.2
C-N	C[CH]N=[N+]=[N-] + C[N]C	307.0
C-N	C[CH]N(C)C + [N]=[N+]=[N-]	287.5

N#Cc1ccc(COC=CC2CCC2)cc1:

bond	radicals formed	enthalpy of homolysis (kJ/mol)
C-C	[C]#N + [c]1ccc(COC=CC2CCC2)cc1	561.1
C-H	N#Cc1[c]cc(COC=CC2CCC2)cc1 + hydrogen atom ([H])	478.4
C-H	N#Cc1c[c]c(COC=CC2CCC2)cc1 + hydrogen atom ([H])	473.5
C-H	N#Cc1ccc(COC=[C]C2CCC2)cc1 + hydrogen atom ([H])	455.1
C-H	N#Cc1ccc(CO[C]=CC2CCC2)cc1 + hydrogen atom ([H])	452.8
C-C	[CH]=COCc1ccc(C#N)cc1 + [CH]1CCC1	431.6
C-C	N#Cc1cc[c]cc1 + [CH2]OC=CC1CCC1	423.9
C-H	N#Cc1ccc(COC=CC2[CH]CC2)cc1 + hydrogen atom ([H])	421.5
C-O	N#Cc1ccc(C[O])cc1 + [CH]=CC1CCC1	420.8
C-H	N#Cc1ccc(COC=CC2C[CH]C2)cc1 + hydrogen atom ([H])	420.0
C-H	N#Cc1ccc(COC=C[C]2CCC2)cc1 + hydrogen atom ([H])	357.7
C-H	N#Cc1ccc([CH]OC=CC2CCC2)cc1 + hydrogen atom ([H])	347.7
C-O	[CH2]c1ccc(C#N)cc1 + [O]C=CC1CCC1	202.1

CC(=O)OCC#CCN(C)C:

bond	radicals formed	enthalpy of homolysis (kJ/mol)
C-C	[CH2]OC(C)=O + [C]#CCN(C)C	505.3
C-C	[C]#CCOC(C)=O + [CH2]N(C)C	490.3
C-O	acetyl radical (C[C]=O) + CN(C)CC#CC[O]	420.1
C-H	[CH2]C(=O)OCC#CCN(C)C + hydrogen atom ([H])	414.1
C-C	methyl radical ([CH3]) + CN(C)CC#CCO[C]=O	395.0
C-H	[CH2]N(C)CC#CCOC(C)=O + hydrogen atom ([H])	391.8
C-H	CC(=O)O[CH]C#CCN(C)C + hydrogen atom ([H])	365.9
C-H	CC(=O)OCC#C[CH]N(C)C + hydrogen atom ([H])	339.5
C-N	C[N]CC#CCOC(C)=O + methyl radical ([CH3])	336.6
C-O	CC([O])=O + [CH2]C#CCN(C)C	313.5
C-N	[CH2]C#CCOC(C)=O + C[N]C	286.3